Conformers (computed, isolated molecules, atoms numbered as in the SMILES, hydrogens last, machine-learned potential, ±0.1 kcal/mol)

**O=C(Nc1ccccc1Oc1nnc[nH]1)[C@@H]1SCS[C@@H]2OCC[C@H]21**

conformer,shape,energy above the lowest (kcal/mol)
1,O1-C2-N3-C4 -14°; C2-N3-C4-C5 31°; C8-C9-O10-C11 -105°; C9-O10-C11-N12 10°; O1-C2-C16-S17 -138°; C2 on C16 equatorial; O21 on C20 equatorial; C23 on C24 equatorial,0.00
2,O1-C2-N3-C4 -3°; C2-N3-C4-C5 5°; C8-C9-O10-C11 -42°; C9-O10-C11-N12 5°; O1-C2-C16-S17 -140°; C2 on C16 equatorial; O21 on C20 equatorial; C23 on C24 equatorial,4.10
3,O1-C2-N3-C4 12°; C2-N3-C4-C5 22°; C8-C9-O10-C11 117°; C9-O10-C11-N12 26°; O1-C2-C16-S17 37°; C2 on C16 equatorial; O21 on C20 equatorial; C23 on C24 equatorial; hydrogen bond N3-H···N12 1.92 Å,4.35
4,O1-C2-N3-C4 0°; C2-N3-C4-C5 7°; C8-C9-O10-C11 -102°; C9-O10-C11-N12 -154°; O1-C2-C16-S17 -175°,4.93
5,O1-C2-N3-C4 6°; C2-N3-C4-C5 40°; C8-C9-O10-C11 123°; C9-O10-C11-N12 13°; O1-C2-C16-S17 -121°; hydrogen bond N3-H···N12 1.97 Å,5.36

**O=C(Nc1ccccc1Oc1nnc[nH]1)[C@@H]1SCS[C@H]2OCC[C@@H]21**

conformer,shape,energy above the lowest (kcal/mol)
1,O1-C2-N3-C4 5°; C2-N3-C4-C5 121°; C8-C9-O10-C11 115°; C9-O10-C11-N12 -2°; O1-C2-C16-S17 177°; C2 on C16 axial; O21 on C20 equatorial; C23 on C24 equatorial,0.00
2,O1-C2-N3-C4 -9°; C2-N3-C4-C5 -2°; C8-C9-O10-C11 -111°; C9-O10-C11-N12 -103°; O1-C2-C16-S17 79°; C2 on C16 axial; O21 on C20 equatorial; C23 on C24 equatorial; hydrogen bond N3-H···N12 2.02 Å,1.30
3,O1-C2-N3-C4 -176°; C2-N3-C4-C5 61°; C8-C9-O10-C11 118°; C9-O10-C11-N12 8°; O1-C2-C16-S17 78°; C2 on C16 axial; O21 on C20 equatorial; C23 on C24 equatorial; hydrogen bond N3-H···N12 2.17 Å,2.52
4,O1-C2-N3-C4 -6°; C2-N3-C4-C5 17°; C8-C9-O10-C11 37°; C9-O10-C11-N12 21°; O1-C2-C16-S17 95°; C2 on C16 axial; O21 on C20 equatorial; C23 on C24 equatorial,2.91
5,O1-C2-N3-C4 0°; C2-N3-C4-C5 -4°; C8-C9-O10-C11 92°; C9-O10-C11-N12 168°; O1-C2-C16-S17 171°; C2 on C16 axial; O21 on C20 equatorial; C23 on C24 equatorial,3.31

**O=C(Nc1ccccc1Oc1nnc[nH]1)[C@@H]1SCS[C@H]2OCC[C@H]21**

conformer,shape,energy above the lowest (kcal/mol)
1,O1-C2-N3-C4 11°; C2-N3-C4-C5 -45°; C8-C9-O10-C11 121°; C9-O10-C11-N12 130°; O1-C2-C16-S17 83°; C2 on C16 axial; O21 on C20 equatorial; C23 on C24 axial,0.00
2,O1-C2-N3-C4 -6°; C2-N3-C4-C5 6°; C8-C9-O10-C11 -28°; C9-O10-C11-N12 2°; O1-C2-C16-S17 161°,0.18
3,O1-C2-N3-C4 1°; C2-N3-C4-C5 42°; C8-C9-O10-C11 122°; C9-O10-C11-N12 8°; O1-C2-C16-S17 126°; hydrogen bond N3-H···N12 2.00 Å,1.67
4,O1-C2-N3-C4 -9°; C2-N3-C4-C5 -21°; C8-C9-O10-C11 -120°; C9-O10-C11-N12 -10°; O1-C2-C16-S17 -130°; hydrogen bond N3-H···N12 1.99 Å,2.19
5,O1-C2-N3-C4 -4°; C2-N3-C4-C5 16°; C8-C9-O10-C11 -58°; C9-O10-C11-N12 5°; O1-C2-C16-S17 136°,3.66

**O=C(Nc1ccccn1)[C@@]1(CCc2ncccn2)CCSC1**

conformer,shape,energy above the lowest (kcal/mol)
1,O1-C2-N3-C4 6°; C2-N3-C4-C5 -2°; O1-C2-C10-C11 -34°; C2-C10-C11-C12 -75°; C10-C11-C12-C13 64°,0.00
2,O1-C2-N3-C4 -6°; C2-N3-C4-C5 6°; O1-C2-C10-C11 66°; C2-C10-C11-C12 83°; C10-C11-C12-C13 -61°,0.93
3,O1-C2-N3-C4 7°; C2-N3-C4-C5 -8°; O1-C2-C10-C11 -115°; C2-C10-C11-C12 51°; C10-C11-C12-C13 -83°,1.66
4,O1-C2-N3-C4 1°; C2-N3-C4-C5 5°; O1-C2-C10-C11 88°; C2-C10-C11-C12 56°; C10-C11-C12-C13 67°; hydrogen bond N3-H···N18 2.16 Å,2.32
5,O1-C2-N3-C4 2°; C2-N3-C4-C5 -1°; O1-C2-C10-C11 -117°; C2-C10-C11-C12 56°; C10-C11-C12-C13 -179°,3.52

**O=C(Nc1ccccn1)[C@@]12CC[C@@H]1CCCO2**

conformer,shape,energy above the lowest (kcal/mol)
1,O1-C2-N3-C4 0°; C2-N3-C4-C5 0°; O1-C2-C10-C11 -69°; C2 on C10 axial; C11 on C10 axial; C12 on C13 axial,0.00
2,O1-C2-N3-C4 2°; C2-N3-C4-C5 -4°; O1-C2-C10-C11 -32°,2.00
3,O1-C2-N3-C4 -1°; C2-N3-C4-C5 3°; O1-C2-C10-C11 -75°,3.41

**O=C(Nc1ccccn1)[C@@]12CC[C@H]1CCCO2**

conformer,shape,energy above the lowest (kcal/mol)
1,O1-C2-N3-C4 -2°; C2-N3-C4-C5 5°; O1-C2-C10-C11 -76°; C2 on C10 axial; C11 on C10 equatorial; C12 on C13 equatorial,0.00
2,O1-C2-N3-C4 1°; C2-N3-C4-C5 3°; O1-C2-C10-C11 -63°,1.26
3,O1-C2-N3-C4 -1°; C2-N3-C4-C5 -3°; O1-C2-C10-C11 94°; C2 on C10 axial; C11 on C10 equatorial; C12 on C13 equatorial,6.94